**Computed conformers of C[C@@H]1C[C@@H](N)CC[C@H]1N (isolated molecules, atoms numbered as in the SMILES, hydrogens last, ±0.1 kcal/mol)**

conformer: shape | energy above the lowest (kcal/mol)
- 1: C3-C4-N5-H17 -61°; C7-C8-N9-H24 64°; C1 on C2 equatorial; N5 on C4 axial; N9 on C8 equatorial | 0.00
- 2: C3-C4-N5-H17 66°; C7-C8-N9-H24 -177°; C1 on C2 equatorial; N5 on C4 axial; N9 on C8 equatorial | 0.76
- 3: C3-C4-N5-H17 178°; C7-C8-N9-H24 -177°; C1 on C2 axial; N5 on C4 equatorial; N9 on C8 axial | 1.01
- 4: C3-C4-N5-H17 180°; C7-C8-N9-H24 66°; C1 on C2 axial; N5 on C4 equatorial; N9 on C8 axial | 1.91
- 5: C3-C4-N5-H17 174°; C7-C8-N9-H24 59° | 4.71